**Conformers, computed (gas phase, atoms numbered as in the SMILES, hydrogens last, machine-learned potential, ±0.4 kJ/mol)**

**O=C(O[C@@]1(Br)CN[C@@H]2COCC[C@@H]21)[C@@]12CCCC[C@@]13C[C@H]3CCN2**

| conformer | shape | relative energy (kJ/mol) |
| --- | --- | --- |
| 1 | O1-C2-O3-C4 -1°; C2-O3-C4-Br5 69°; O1-C2-C14-C15 -17° | 0.0 |
| 2 | O1-C2-O3-C4 6°; C2-O3-C4-Br5 70°; O1-C2-C14-C15 141° | 4.8 |
| 3 | O1-C2-O3-C4 -2°; C2-O3-C4-Br5 73°; O1-C2-C14-C15 -27° | 11.1 |
| 4 | O1-C2-O3-C4 3°; C2-O3-C4-Br5 -69°; O1-C2-C14-C15 125°; hydrogen bond N24-H···O1 2.10 Å | 13.6 |

**O=C(O[C@@]1(Br)CN[C@@H]2COCC[C@@H]21)[C@]12CCCC[C@]13C[C@@H]3CCN2**

| conformer | shape | relative energy (kJ/mol) |
| --- | --- | --- |
| 1 | O1-C2-O3-C4 1°; C2-O3-C4-Br5 -67°; O1-C2-C14-C15 -104° | 0.0 |
| 2 | O1-C2-O3-C4 0°; C2-O3-C4-Br5 67°; O1-C2-C14-C15 22° | 5.7 |
| 3 | O1-C2-O3-C4 4°; C2-O3-C4-Br5 67°; O1-C2-C14-C15 79° | 9.0 |
| 4 | O1-C2-O3-C4 3°; C2-O3-C4-Br5 -67°; O1-C2-C14-C15 84° | 13.4 |

**O=C(O[C@@]1(Br)CN[C@@H]2COCC[C@H]21)[C@@]12CCCC[C@]13C[C@@H]3CCN2**

| conformer | shape | relative energy (kJ/mol) |
| --- | --- | --- |
| 1 | O1-C2-O3-C4 -4°; C2-O3-C4-Br5 -67°; O1-C2-C14-C15 41° | 0.0 |
| 2 | O1-C2-O3-C4 0°; C2-O3-C4-Br5 -69°; O1-C2-C14-C15 -135° | 1.2 |
| 3 | O1-C2-O3-C4 -2°; C2-O3-C4-Br5 -69°; O1-C2-C14-C15 -135° | 3.0 |
| 4 | O1-C2-O3-C4 2°; C2-O3-C4-Br5 60°; O1-C2-C14-C15 48° | 10.3 |
| 5 | O1-C2-O3-C4 4°; C2-O3-C4-Br5 59°; O1-C2-C14-C15 -123° | 10.9 |

**O=C(O[C@@]1(Br)N[C@@]1(O)C(F)F)[C@]12CCCCC[C@@H]1CCCN2**

| conformer | shape | relative energy (kJ/mol) |
| --- | --- | --- |
| 1 | O1-C2-O3-C4 2°; C2-O3-C4-Br5 -78°; N6-C7-O8-H24 98°; N6-C7-C9-F10 -96°; O1-C2-C12-C13 115°; C2 on C12 axial; C13 on C12 equatorial; C17 on C18 equatorial | 0.0 |
| 2 | O1-C2-O3-C4 7°; C2-O3-C4-Br5 77°; N6-C7-O8-H24 -161°; N6-C7-C9-F10 171°; O1-C2-C12-C13 -82°; C2 on C12 axial; C13 on C12 equatorial; C17 on C18 equatorial | 2.5 |
| 3 | O1-C2-O3-C4 -2°; C2-O3-C4-Br5 -84°; N6-C7-O8-H24 -54°; N6-C7-C9-F10 15°; O1-C2-C12-C13 138°; C2 on C12 axial; C13 on C12 equatorial; C17 on C18 equatorial | 2.6 |
| 4 | O1-C2-O3-C4 0°; C2-O3-C4-Br5 70°; N6-C7-O8-H24 -61°; N6-C7-C9-F10 22°; O1-C2-C12-C13 126°; C2 on C12 axial; C13 on C12 equatorial; C17 on C18 equatorial | 5.2 |
| 5 | O1-C2-O3-C4 1°; C2-O3-C4-Br5 -76°; N6-C7-O8-H24 -162°; N6-C7-C9-F10 161°; O1-C2-C12-C13 -88°; C2 on C12 axial; C13 on C12 equatorial; C17 on C18 equatorial | 9.1 |

**O=C(O[C@@]1(Br)N[C@@]1(O)C(F)F)[C@]12CCCCC[C@H]1CCCN2**

| conformer | shape | relative energy (kJ/mol) |
| --- | --- | --- |
| 1 | O1-C2-O3-C4 1°; C2-O3-C4-Br5 -78°; N6-C7-O8-H24 -72°; N6-C7-C9-F10 -81°; O1-C2-C12-C13 -96°; C2 on C12 axial; C13 on C12 equatorial; C17 on C18 axial | 0.0 |
| 2 | O1-C2-O3-C4 5°; C2-O3-C4-Br5 84°; N6-C7-O8-H24 -82°; N6-C7-C9-F10 40°; O1-C2-C12-C13 93°; C2 on C12 axial; C13 on C12 equatorial; C17 on C18 axial | 6.6 |
| 3 | O1-C2-O3-C4 2°; C2-O3-C4-Br5 -77°; N6-C7-O8-H24 -156°; N6-C7-C9-F10 -82°; O1-C2-C12-C13 96°; C2 on C12 axial; C13 on C12 equatorial; C17 on C18 axial | 9.9 |
| 4 | O1-C2-O3-C4 3°; C2-O3-C4-Br5 69°; N6-C7-O8-H24 -61°; N6-C7-C9-F10 18°; O1-C2-C12-C13 91°; C2 on C12 axial; C13 on C12 equatorial; C17 on C18 axial | 11.4 |
| 5 | O1-C2-O3-C4 6°; C2-O3-C4-Br5 85°; N6-C7-O8-H24 93°; N6-C7-C9-F10 -87°; O1-C2-C12-C13 94° | 18.7 |

**O=C(O[C@@]1(Br)N[C@]1(O)C(F)F)[C@@]12CCCCC[C@@H]1CCCN2**

| conformer | shape | relative energy (kJ/mol) |
| --- | --- | --- |
| 1 | O1-C2-O3-C4 8°; C2-O3-C4-Br5 85°; N6-C7-O8-H24 149°; N6-C7-C9-F10 -164°; O1-C2-C12-C13 -88°; C2 on C12 axial; C13 on C12 equatorial; C17 on C18 axial; hydrogen bond O8-H···O1 2.27 Å | 0.0 |
| 2 | O1-C2-O3-C4 3°; C2-O3-C4-Br5 76°; N6-C7-O8-H24 -103°; N6-C7-C9-F10 90°; O1-C2-C12-C13 -94°; C2 on C12 axial; C13 on C12 equatorial; C17 on C18 axial | 3.5 |
| 3 | O1-C2-O3-C4 11°; C2-O3-C4-Br5 86°; N6-C7-O8-H24 137°; N6-C7-C9-F10 -35°; O1-C2-C12-C13 115°; C2 on C12 axial; C13 on C12 equatorial; C17 on C18 axial; hydrogen bond O8-H···O1 2.07 Å | 5.2 |
| 4 | O1-C2-O3-C4 -6°; C2-O3-C4-Br5 -82°; N6-C7-O8-H24 -102°; N6-C7-C9-F10 -151°; O1-C2-C12-C13 100°; C2 on C12 axial; C13 on C12 equatorial; C17 on C18 axial | 10.4 |
| 5 | O1-C2-O3-C4 1°; C2-O3-C4-Br5 78°; N6-C7-O8-H24 -100°; N6-C7-C9-F10 99°; O1-C2-C12-C13 -87°; C2 on C12 axial; C13 on C12 equatorial; C17 on C18 axial | 13.9 |